Enthalpies of isomers, computed (gas phase, 298.15 K):

**C5H4O2S (±1.5 kJ/mol)**

isomer               relative enthalpy (kJ/mol)
CC#CC(=O)C(=O)S      0
C#CCC(=S)C(=O)O      9
C#CC(=O)CC(=O)S      14
C#CC(=O)C(=O)SC      27
[O-]/[O+]=C\c1cccs1  212

**C8H8BrNO (±2 kJ/mol)**

isomer                  relative enthalpy (kJ/mol)
Cc1cc(C(N)=O)ccc1Br     0
Cc1cc(Br)cc(C(N)=O)c1   3
O=C(NCBr)c1ccccc1       31
Nc1ccc(CC(=O)Br)cc1     43
Nc1cccc(C(=O)CBr)c1     67
NCC(=O)c1cccc(Br)c1     87
O=Cc1cccc(NCBr)c1       88
O=CC[C@@H](Br)c1ccncc1  117
O=CCNc1cccc(Br)c1       117
O=C[C@@H](Br)Cc1ccncc1  117
N#CCC[C@@H](Br)c1ccco1  149
C/C(=N\O)c1ccccc1Br     215

**C10H19N (±0.9 kJ/mol)**

isomer                       relative enthalpy (kJ/mol)
CN(C)[C@@H]1CCC[C@H]1C1CC1   0
CN(C)[C@@H]1CCC[C@@H]1C1CC1  2